Conformers of NNc1ncc(C(N)=O)nc1OC(=O)c1ccccc1, computed (gas phase, atoms numbered as in the SMILES, hydrogens last, ±0.1 kcal/mol):

conformer: shape, ΔE (kcal/mol)
- 1: H21-N1-N2-C3 83°; N1-N2-C3-N4 -12°; C5-C6-C7-N8 -180°; C6-C7-N8-H25 4°; N10-C11-O12-C13 -82°, 0.00
- 2: H21-N1-N2-C3 -86°; N1-N2-C3-N4 8°; C5-C6-C7-N8 178°; C6-C7-N8-H25 1°; N10-C11-O12-C13 -118°; hydrogen bond N2-H···O14 2.18 Å, 0.12
- 3: H21-N1-N2-C3 79°; N1-N2-C3-N4 -14°; C5-C6-C7-N8 179°; C6-C7-N8-H25 -178°; N10-C11-O12-C13 83°, 0.19
- 4: H21-N1-N2-C3 -37°; N1-N2-C3-N4 -13°; C5-C6-C7-N8 -180°; C6-C7-N8-H25 -176°; N10-C11-O12-C13 74°, 0.21